# Reaction enthalpies from bond strengths, computed (isolated molecules, 298.15 K, bond dissociation enthalpies in kJ/mol, from a machine-learned potential, ±2 kJ/mol)

COCCC(C)C(C)C + N -> CC(C)C(C)CCN + CO; broken C-O in COCCC(C)C(C)C 359.4, N-H in N 448.6; formed C-N in CC(C)C(C)CCN 356.2, O-H in CO 438.1; ΔH 808.0 - 794.3 = 13.7 kJ/mol

NCc1cc(O)ccn1 + CCl -> CCN + Oc1ccnc(Cl)c1; broken C-C in NCc1cc(O)ccn1 387.6, C-Cl in CCl 349.7; formed C-C in CCN 345.1, C-Cl in Oc1ccnc(Cl)c1 388.3; ΔH 737.3 - 733.4 = 3.9 kJ/mol

CC(C)(C)c1ncns1 + F -> CC(C)(C)F + c1ncsn1; broken C-C in CC(C)(C)c1ncns1 431.1, F-H in F 570.3; formed C-F in CC(C)(C)F 488.6, C-H in c1ncsn1 472.3; ΔH 1001.4 - 960.9 = 40.5 kJ/mol

CN=CCC(C)(C)C + CCl -> CN=C(C)CC(C)(C)C + Cl; broken C-H in CN=CCC(C)(C)C 401.9, C-Cl in CCl 349.7; formed C-C in CN=C(C)CC(C)(C)C 358.0, H-Cl in Cl 431.1; ΔH 751.6 - 789.1 = -37.5 kJ/mol